Dissociation curves, computed (gas phase, molecules kept rigid in the shapes that they have in contact, zero with the same shapes far apart, ±0.4 kJ/mol)

O=C=CCCF and c1ccncc1, C···N:

| distance (Å) | energy (kJ/mol) |
| --- | --- |
| 2.84 | -12.9 |
| 3.04 | -19.7 |
| 3.24 | -21.2 |
| 3.44 | -20.3 |
| 3.64 | -18.5 |
| 3.94 | -15.2 |
| 4.24 | -12.2 |
| 4.74 | -8.4 |
| 5.24 | -5.9 |
| 6.24 | -3.0 |
| 7.24 | -1.7 |
| 9.24 | -0.8 |

C[SiH2]C(C)=O and Cl, O···Cl:

| distance (Å) | energy (kJ/mol) |
| --- | --- |
| 2.73 | -10.4 |
| 2.93 | -25.8 |
| 3.13 | -29.1 |
| 3.33 | -27.3 |
| 3.53 | -23.7 |
| 3.83 | -17.9 |
| 4.13 | -13.1 |
| 4.63 | -7.9 |
| 5.13 | -4.9 |
| 6.13 | -2.2 |
| 7.13 | -1.1 |
| 9.13 | -0.4 |

O=C=CCBr and CC, Br···H:

| distance (Å) | energy (kJ/mol) |
| --- | --- |
| 2.73 | -5.8 |
| 2.93 | -9.7 |
| 3.13 | -10.5 |
| 3.33 | -10.0 |
| 3.53 | -8.9 |
| 3.83 | -7.2 |
| 4.13 | -5.6 |
| 4.63 | -3.7 |
| 5.13 | -2.4 |
| 6.13 | -1.0 |
| 7.13 | -0.4 |
| 9.13 | -0.1 |

CO[C@@H](O)Cl and C=O, H···O:

| distance (Å) | energy (kJ/mol) |
| --- | --- |
| 1.41 | -7.3 |
| 1.61 | -30.8 |
| 1.81 | -35.8 |
| 2.01 | -33.3 |
| 2.21 | -28.3 |
| 2.51 | -20.8 |
| 2.81 | -14.8 |
| 3.31 | -8.4 |
| 3.81 | -4.9 |
| 4.81 | -1.9 |
| 5.81 | -0.8 |
| 7.81 | -0.2 |

CC(=O)C=C=O and CN(C)C, C···N:

| distance (Å) | energy (kJ/mol) |
| --- | --- |
| 2.79 | -13.6 |
| 2.99 | -21.2 |
| 3.19 | -23.0 |
| 3.39 | -22.0 |
| 3.59 | -19.7 |
| 3.89 | -15.8 |
| 4.19 | -12.2 |
| 4.69 | -7.7 |
| 5.19 | -4.9 |
| 6.19 | -2.1 |
| 7.19 | -1.1 |
| 9.19 | -0.3 |

Clc1ccon1 and CCl, Cl···Cl:

| distance (Å) | energy (kJ/mol) |
| --- | --- |
| 3.55 | -10.6 |
| 3.75 | -14.5 |
| 3.95 | -15.5 |
| 4.15 | -14.9 |
| 4.35 | -13.6 |
| 4.65 | -11.2 |
| 4.95 | -8.9 |
| 5.45 | -6.1 |
| 5.95 | -4.2 |
| 6.95 | -2.2 |
| 7.95 | -1.3 |
| 9.95 | -0.6 |